Tautomers (calculated, isolated molecules, 298.15 K, machine-learned potential, ±3 kJ/mol)

{"tautomer_a": "CC(O)=NC1C=CC(P(C)C)C=C1", "tautomer_b": "CC(=O)NC1C=CC(P(C)C)C=C1", "delta_h_a_to_b_kj_per_mol": -59.9, "delta_g_a_to_b_kj_per_mol": -61.9}
{"tautomer_a": "C=C(O)NC1C=CC(P(C)C)C=C1", "tautomer_b": "CC(=O)NC1C=CC(P(C)C)C=C1", "delta_h_a_to_b_kj_per_mol": -102.8, "delta_g_a_to_b_kj_per_mol": -107.0}
{"tautomer_a": "C=C(O)NC1C=CC(c2ccc(C)cc2)C=C1", "tautomer_b": "CC(=O)NC1C=CC(c2ccc(C)cc2)C=C1", "delta_h_a_to_b_kj_per_mol": -103.7, "delta_g_a_to_b_kj_per_mol": -107.6}
{"tautomer_a": "CC(O)=NC1C=CC(c2ccc(C)cc2)C=C1", "tautomer_b": "CC(=O)NC1C=CC(c2ccc(C)cc2)C=C1", "delta_h_a_to_b_kj_per_mol": -59.1, "delta_g_a_to_b_kj_per_mol": -64.0}